Computed vibrations of CSc1cc(C)c2nnn(CO)c2c1/N=N/c1ccnnc1, C13H13N7OS (gas phase, harmonic):

Vibrational wavenumbers, cm⁻¹: 30, 34, 40, 70, 76, 87, 120, 131, 141, 148, 175, 190, 211, 233, 247, 278, 287, 308, 317, 334, 384, 390, 412, 454, 479, 507, 537, 565, 586, 609, 629, 646, 661, 670, 697, 726, 760, 781, 798, 822, 848, 866, 877, 937, 947, 962, 980, 990, 995, 1010, 1019, 1061, 1062, 1069, 1102, 1107, 1128, 1156, 1172, 1210, 1235, 1255, 1296, 1307, 1312, 1338, 1355, 1368, 1383, 1394, 1420, 1421, 1453, 1462, 1469, 1477, 1478, 1483, 1493, 1500, 1509, 1526, 1594, 1622, 1627, 1650, 3047, 3047, 3051, 3116, 3139, 3141, 3148, 3162, 3195, 3197, 3215, 3224, 3708
Zero-point energy: 7.122 eV
Entropy at 298.15 K (vibrations below 60 cm^-1 counted as 60): 603.2 J/(mol K)
Rotational constants (GHz): 0.403, 0.185, 0.132